## Isomers (calculated, gas phase, 298.15 K)

### C12H13NO3 (±1.1 kJ/mol)

isomer: ΔH relative to the lowest isomer listed (kJ/mol)
Cc1ccc([C@H]2CC[C@@H]([N+](=O)[O-])C2=O)cc1: 0.0
Cc1ccc([C@H]2CC[C@H]([N+](=O)[O-])C2=O)cc1: 1.3

### C8H16O2S (±0.9 kJ/mol)

CC(C)(C)[C@H]1C[C@@H]1S(C)(=O)=O: 0.0
CC(C)(C)[C@H]1C[C@H]1S(C)(=O)=O: 26.1

### C16H20ClNO2S2 (±1.3 kJ/mol)

C#C[C@H]1CCC[C@@H]1S(=O)(=O)CN(C)c1ccccc1SCCl: 0.0
C#C[C@H]1CCC[C@H]1S(=O)(=O)CN(C)c1ccccc1SCCl: 11.5

### C9H13NO (±0.9 kJ/mol)

CC#C/C=N\C(=O)CC(C)C: 0.0
CC#C/C=N/C(=O)CC(C)C: 2.3

### C14H17N7O2S (±1.4 kJ/mol)

C/C(=N/c1cccc(NC(=O)Nc2nnoc2N)n1)[C@H]1CCSC1: 2.4
C/C(=N\c1cccc(NC(=O)Nc2nnoc2N)n1)[C@H]1CCSC1: 0.0

### C13H16O2 (±3 kJ/mol)

O=C[C@H]1CCC[C@@H](Cc2ccccc2)O1: 25.2
CC(=O)[C@H]1C[C@H](Cc2ccccc2)CO1: 21.3
CC#CCOCOCc1ccc(C)cc1: 219.3
CC(=O)[C@H]1CO[C@@H](Cc2ccccc2)C1: 13.6
CC(=O)[C@H]1CCC[C@@H](c2ccccc2)O1: 0.0

### C9H11NO2 (±0.9 kJ/mol)

C=CO[C@H](/C=C/C#N)CC(C)=O: 0.0
C=CO[C@H](/C=C\C#N)CC(C)=O: 3.9

### C12H23N3O (±1.1 kJ/mol)

CN(C)[C@H]1CNCC[C@]2(C=O)CNCC[C@H]12: 9.6
CN(C)[C@H]1CNCC[C@@]2(C=O)CNCC[C@H]12: 0.0
CN(C)[C@H]1CNCC[C@@]2(C=O)CNCC[C@@H]12: 11.3
CN(C)[C@H]1CNCC[C@]2(C=O)CNCC[C@@H]12: 24.7